Distorted molecules, calculated forces (eV/Å, ±0.009) and positions (Å). Atoms in the order of the SMILES, hydrogens last

**CC[C@@H](Cl)Cc1ccc(N)cc1**

Energy above the relaxed shape: 0.337 eV

C1: force (1.153, -1.169, 1.130); at (3.216, 1.500, -0.622)
C2: force (-0.398, 0.563, -0.298); at (2.140, 0.481, -0.926)
C3: force (0.092, 0.589, 0.520); at (0.943, 1.061, -1.674)
Cl4: force (0.092, -0.053, -0.242); at (1.449, 1.664, -3.284)
C5: force (0.661, -1.842, 0.005); at (-0.199, 0.089, -1.840)
C6: force (0.880, -1.531, -0.501); at (-0.814, -0.309, -0.514)
C7: force (-0.344, 2.005, -1.061); at (-1.638, 0.525, 0.182)
C8: force (-0.167, -1.254, 1.525); at (-2.209, 0.211, 1.380)
C9: force (0.870, 0.628, -1.631); at (-1.959, -1.036, 1.994)
N10: force (-1.713, 2.019, 0.488); at (-2.434, -1.382, 3.247)
C11: force (-0.628, -1.306, 1.378); at (-1.095, -1.892, 1.279)
C12: force (0.730, 0.489, -0.994); at (-0.568, -1.577, 0.054)
H13: force (-0.068, 0.080, -0.050); at (2.842, 2.326, -0.023)
H14: force (-1.088, 0.617, -0.648); at (4.062, 1.008, -0.037)
H15: force (0.304, 0.529, -0.646); at (3.648, 1.854, -1.528)
H16: force (0.263, -0.204, -0.154); at (2.512, -0.350, -1.510)
H17: force (-0.324, -0.315, 0.523); at (1.771, 0.082, -0.001)
H18: force (0.203, -0.255, 0.049); at (0.564, 1.965, -1.177)
H19: force (-0.450, 0.271, -0.561); at (-0.952, 0.525, -2.459)
H20: force (-0.635, 1.196, 0.577); at (0.209, -0.845, -2.362)
H21: force (0.048, -0.530, 0.391); at (-1.856, 1.510, -0.271)
H22: force (-0.428, 0.463, 0.219); at (-2.828, 0.914, 1.887)
H23: force (1.413, -0.594, -0.251); at (-3.339, -0.902, 3.470)
H24: force (0.003, -1.383, 0.125); at (-2.571, -2.345, 3.371)
H25: force (0.060, 0.577, -0.395); at (-0.909, -2.882, 1.736)
H26: force (-0.532, 0.412, 0.504); at (0.092, -2.282, -0.489)

Bond to hydrogen, length, relaxed length, force on H away from its neighbour:
C1–H13 1.087 1.090 0.057
C1–H14 1.140 1.089 -1.406
C1–H15 1.064 1.087 0.849
C2–H16 1.082 1.092 0.330
C2–H17 1.073 1.091 0.680
C3–H18 1.099 1.090 -0.258
C5–H19 1.068 1.089 0.753
C5–H20 1.145 1.092 -1.465
C7–H21 1.106 1.083 -0.642
C8–H22 1.065 1.082 0.659
N10–H23 1.048 1.006 -1.545
N10–H24 0.981 1.006 1.374
C11–H25 1.106 1.082 -0.670
C12–H26 1.108 1.084 -0.826

**C=CCS/C=C/C(=O)O**

Energy above the relaxed shape: 2.531 eV

C1: force (-0.112, -2.415, 0.209); at (2.530, -0.869, 0.662)
C2: force (-0.255, -4.775, 6.332); at (1.933, -1.601, -0.290)
C3: force (0.113, 3.361, -11.029); at (1.376, -1.081, -1.377)
S4: force (-1.751, 1.253, 1.924); at (-0.339, -0.904, -1.784)
C5: force (2.446, -2.366, -0.818); at (-0.806, 0.276, -0.456)
C6: force (-4.055, -0.282, -2.285); at (-1.970, 0.695, -0.059)
C7: force (-2.569, -1.125, -2.212); at (-2.135, 1.546, 1.109)
O8: force (0.932, 0.830, 1.382); at (-1.314, 1.964, 1.842)
O9: force (2.145, 1.049, 1.428); at (-3.513, 1.821, 1.170)
H10: force (0.171, 1.315, -0.388); at (2.884, 0.112, 0.594)
H11: force (0.413, 0.175, 0.621); at (2.732, -1.431, 1.548)
H12: force (1.454, 2.980, -0.716); at (1.516, -2.733, 0.014)
H13: force (-0.603, -1.443, 1.037); at (1.849, -0.072, -1.721)
H14: force (-0.006, 0.882, 3.055); at (1.586, -1.670, -2.501)
H15: force (0.223, 0.299, -0.117); at (0.029, 0.430, 0.218)
H16: force (2.531, 0.395, 1.623); at (-2.975, 0.498, -0.691)
H17: force (-1.077, -0.133, -0.046); at (-3.433, 2.502, 1.864)

Bond to hydrogen, length, relaxed length, force on H away from its neighbour:
C1–H10 1.045 1.082 1.317
C1–H11 1.068 1.080 0.501
C2–H12 1.244 1.083 -3.374
C3–H13 1.166 1.088 -1.799
C3–H14 1.286 1.090 -3.075
C5–H15 1.084 1.085 0.141
C6–H16 1.203 1.080 -3.031
O9–H17 0.976 0.964 -0.214